Isomers (calculated, gas phase, 298.15 K)

**C11H9ClN2O2 (±3 kJ/mol)**

| isomer | relative enthalpy (kJ/mol) |
| --- | --- |
| CC(=O)Oc1cc(-c2ccc(Cl)cc2)n[nH]1 | 51.4 |
| O=C(O)Cc1cc(-c2ccc(Cl)cc2)n[nH]1 | 0.0 |

**C2H5NS2 (±1 kJ/mol)**

| isomer | relative enthalpy (kJ/mol) |
| --- | --- |
| NCC(=S)S | 54.3 |
| S[C@@H]1N[C@H]1S | 135.5 |
| S[C@@H]1C[N@]1S | 184.1 |
| NC(=S)CS | 0.0 |

**C12H19BrO6S (±1.3 kJ/mol)**

| isomer | relative enthalpy (kJ/mol) |
| --- | --- |
| CC(=O)[C@@](C)(O[C@@H]1CCC[C@@](Br)(C(=O)O)C1)S(C)(=O)=O | 0.0 |
| CC(=O)[C@@](C)(O[C@H]1CCC[C@](Br)(C(=O)O)C1)S(C)(=O)=O | 7.6 |
| CC(=O)[C@@](C)(O[C@@H]1CCC[C@](Br)(C(=O)O)C1)S(C)(=O)=O | 4.2 |
| CC(=O)[C@@](C)(O[C@H]1CCC[C@@](Br)(C(=O)O)C1)S(C)(=O)=O | 16.7 |

**C2H6BrNO2Si (±1.4 kJ/mol)**

| isomer | relative enthalpy (kJ/mol) |
| --- | --- |
| O=[N+]([O-])[C@@H](Br)C[SiH3] | 8.5 |
| O=[N+]([O-])C[C@@H]([SiH3])Br | 0.0 |

**C8H9NO3 (±2 kJ/mol)**

| isomer | relative enthalpy (kJ/mol) |
| --- | --- |
| COC(=O)OCc1ccncc1 | 0.0 |
| COc1ccc(CON=O)cc1 | 295.8 |
| O=[N+]([O-])COCc1ccccc1 | 296.5 |
| O=C(O)COCc1ccncc1 | 18.3 |
| C#CCCOC(=O)OCCC#N | 169.4 |

**C14H15BClN3O3 (±1.3 kJ/mol)**

| isomer | relative enthalpy (kJ/mol) |
| --- | --- |
| C=C(CCc1ccccc1)c1ncn(B(O)O)c1/C(Cl)=N\O | 20.7 |
| C=C(CCc1ccccc1)c1ncn(B(O)O)c1/C(Cl)=N/O | 0.0 |

**C10H20O (±2 kJ/mol)**

| isomer | relative enthalpy (kJ/mol) |
| --- | --- |
| CC(C)C/C(O)=C/C(C)(C)C | 0.0 |
| CCO[C@H]1C[C@@H](C(C)(C)C)C1 | 62.9 |

**C8H11F3O2S (±1 kJ/mol)**

| isomer | relative enthalpy (kJ/mol) |
| --- | --- |
| CC(=O)[C@@H]1CSCC[C@H]1OC(F)(F)F | 0.0 |
| CC(=O)[C@@H]1CSCC[C@@H]1OC(F)(F)F | 5.5 |